# Computed conformers (gas phase, atoms numbered as in the SMILES, hydrogens last, from a machine-learned potential, ±0.4 kJ/mol)

## SC/C=N\Cc1ccccc1

| conformer | shape | energy above the lowest (kJ/mol) |
| --- | --- | --- |
| 1 | H12-S1-C2-C3 -64°; S1-C2-C3-N4 109°; C3-N4-C5-C6 -73°; N4-C5-C6-C7 135° | 0.0 |
| 2 | H12-S1-C2-C3 56°; S1-C2-C3-N4 -108°; C3-N4-C5-C6 -84°; N4-C5-C6-C7 -37° | 6.1 |
| 3 | H12-S1-C2-C3 -59°; S1-C2-C3-N4 116°; C3-N4-C5-C6 -168°; N4-C5-C6-C7 -159° | 8.2 |
| 4 | H12-S1-C2-C3 -55°; S1-C2-C3-N4 -88°; C3-N4-C5-C6 -82°; N4-C5-C6-C7 -37° | 8.6 |

## SC/N=C/CBr

| conformer | shape | energy above the lowest (kJ/mol) |
| --- | --- | --- |
| 1 | H7-S1-C2-N3 61°; S1-C2-N3-C4 110°; N3-C4-C5-Br6 -120° | 0.0 |
| 2 | H7-S1-C2-N3 61°; S1-C2-N3-C4 110°; N3-C4-C5-Br6 119° | 0.8 |
| 3 | H7-S1-C2-N3 -176°; S1-C2-N3-C4 -113°; N3-C4-C5-Br6 118° | 7.6 |

## SC/N=C\CBr

| conformer | shape | energy above the lowest (kJ/mol) |
| --- | --- | --- |
| 1 | H7-S1-C2-N3 -55°; S1-C2-N3-C4 -82°; N3-C4-C5-Br6 -105° | 0.0 |
| 2 | H7-S1-C2-N3 64°; S1-C2-N3-C4 -90°; N3-C4-C5-Br6 110° | 3.4 |
| 3 | H7-S1-C2-N3 -55°; S1-C2-N3-C4 -76°; N3-C4-C5-Br6 124° | 3.5 |
| 4 | H7-S1-C2-N3 -174°; S1-C2-N3-C4 -84°; N3-C4-C5-Br6 -104° | 6.2 |

## SC/N=C\CCc1ccccc1

| conformer | shape | energy above the lowest (kJ/mol) |
| --- | --- | --- |
| 1 | H13-S1-C2-N3 66°; S1-C2-N3-C4 -101°; N3-C4-C5-C6 124°; C4-C5-C6-C7 -68°; C5-C6-C7-C8 -85° | 0.0 |
| 2 | H13-S1-C2-N3 -56°; S1-C2-N3-C4 -84°; N3-C4-C5-C6 -103°; C4-C5-C6-C7 69°; C5-C6-C7-C8 -91° | 0.4 |
| 3 | H13-S1-C2-N3 -52°; S1-C2-N3-C4 -84°; N3-C4-C5-C6 142°; C4-C5-C6-C7 -64°; C5-C6-C7-C8 101° | 6.0 |
| 4 | H13-S1-C2-N3 -55°; S1-C2-N3-C4 -89°; N3-C4-C5-C6 -96°; C4-C5-C6-C7 -177°; C5-C6-C7-C8 -82° | 6.4 |

## SC/N=C\Cc1ccccc1

| conformer | shape | energy above the lowest (kJ/mol) |
| --- | --- | --- |
| 1 | H12-S1-C2-N3 -55°; S1-C2-N3-C4 -86°; N3-C4-C5-C6 132°; C4-C5-C6-C7 -78° | 0.0 |
| 2 | H12-S1-C2-N3 -59°; S1-C2-N3-C4 -76°; N3-C4-C5-C6 -145°; C4-C5-C6-C7 -109° | 1.9 |
| 3 | H12-S1-C2-N3 -73°; S1-C2-N3-C4 108°; N3-C4-C5-C6 -67°; C4-C5-C6-C7 -53° | 2.7 |

## C#CCCCCCBr

| conformer | shape | energy above the lowest (kJ/mol) |
| --- | --- | --- |
| 1 | C2-C3-C4-C5 -180°; C3-C4-C5-C6 179°; C4-C5-C6-C7 -179°; C5-C6-C7-Br8 -66° | 0.0 |
| 2 | C2-C3-C4-C5 62°; C3-C4-C5-C6 179°; C4-C5-C6-C7 -178°; C5-C6-C7-Br8 -67° | 0.2 |
| 3 | C2-C3-C4-C5 57°; C3-C4-C5-C6 61°; C4-C5-C6-C7 176°; C5-C6-C7-Br8 -180° | 0.5 |
| 4 | C2-C3-C4-C5 -178°; C3-C4-C5-C6 177°; C4-C5-C6-C7 59°; C5-C6-C7-Br8 60° | 0.5 |
| 5 | C2-C3-C4-C5 180°; C3-C4-C5-C6 180°; C4-C5-C6-C7 180°; C5-C6-C7-Br8 180° | 1.0 |